**Electron affinities of radicals (calculated, gas phase, 298.15 K, ±0.03 eV)**

| radical | anion | electron affinity (eV) |
| --- | --- | --- |
| [CH2]C(=O)c1ccc(-c2ccccc2)c(N(C)C)c1 | [CH2-]C(=O)c1ccc(-c2ccccc2)c(N(C)C)c1 | 2.130 |